# Isomers of C8H11N, computed (isolated molecules, 298.15 K, ±0.008 eV)

| isomer | enthalpy above the lowest of these (eV) |
| --- | --- |
| CC#CC/N=C/C1CC1 | 0.000 |
| CC#CC/N=C\C1CC1 | 0.101 |